# Calculated vibrations of O=C(CBr)COC(F)(F)F, C4H4BrF3O2 (gas phase, harmonic)

Vibrational wavenumbers, cm⁻¹: 18, 33, 78, 111, 134, 174, 247, 384, 439, 446, 498, 540, 624, 629, 678, 689, 820, 888, 930, 1014, 1113, 1119, 1204, 1227, 1256, 1267, 1303, 1325, 1407, 1464, 1494, 1784, 3068, 3121, 3140, 3204
Zero-point energy: 2.348 eV
Entropy at 298.15 K (vibrations below 60 cm^-1 counted as 60): 430.0 J/(mol K)
Rotational constants (GHz): 1.410, 0.524, 0.426